A distorted molecule, calculated positions (Å), displacements from the relaxed shape (Å), forces (eV/Å, ±0.009) and work on the way back, half of force times distance (eV). Atoms in the order of the SMILES, hydrogens last

CSc1cccc(/C=C/B(O)O)c1

24
positions, displacements, forces, work
C -3.410 -2.028 0.950 0.029 -0.040 -0.015 -2.893 4.775 2.631 0.157
S -2.227 -1.617 2.233 0.014 -0.042 -0.021 -1.135 0.198 1.076 0.023
C -0.817 -1.462 1.302 -0.051 0.065 0.033 3.658 -2.675 -2.162 0.216
C 0.019 -2.696 1.091 0.024 -0.012 0.002 -1.829 2.625 0.128 0.038
C 1.138 -2.668 0.281 -0.010 -0.033 -0.036 -0.836 -0.228 2.020 0.028
C 1.563 -1.446 -0.129 0.017 -0.008 0.138 0.574 2.235 -3.032 0.213
C 0.814 -0.230 -0.071 0.011 0.039 0.015 -0.307 -2.254 0.785 0.040
C 1.266 0.969 -0.745 -0.001 -0.004 -0.029 0.109 -1.478 0.307 0.002
C 0.775 2.178 -0.589 0.008 -0.029 -0.050 -1.599 1.524 1.626 0.069
B 1.378 3.397 -1.313 0.025 -0.043 -0.030 -1.912 1.887 1.185 0.082
O 0.863 4.727 -1.134 0.007 0.019 0.001 -0.368 -1.474 0.441 0.015
O 2.424 3.208 -2.109 0.015 -0.061 0.017 0.707 -0.108 -0.608 -0.003
C -0.403 -0.316 0.622 -0.044 0.016 -0.068 -0.721 1.450 1.683 0.030
H -3.207 -2.867 0.491 -0.008 0.079 -0.019 1.058 -4.472 -2.111 0.161
H -3.471 -1.216 0.202 -0.004 -0.005 -0.003 -0.034 -0.297 0.475 0.000
H -4.414 -2.082 1.522 -0.004 -0.028 0.071 1.511 -0.028 -1.120 0.042
H -0.314 -3.580 1.568 0.008 0.026 0.014 -0.292 -0.776 0.362 0.009
H 1.743 -3.546 0.181 0.003 -0.017 0.006 0.170 -0.272 -0.307 -0.002
H 2.392 -1.452 -0.848 -0.054 -0.050 0.019 0.130 0.267 0.586 0.005
H 2.064 0.767 -1.413 -0.047 -0.094 -0.024 0.759 0.223 -0.696 0.020
H -0.033 2.314 0.211 0.034 -0.022 0.066 1.071 -0.106 -1.301 0.024
H 0.064 4.798 -0.548 -0.053 0.042 -0.017 1.447 -0.403 -0.999 0.038
H 2.697 4.024 -2.515 0.020 -0.074 0.013 0.261 0.392 -0.268 0.014
H -0.985 0.615 0.867 -0.021 0.064 0.021 0.470 -1.006 -0.701 0.044

Sum of the work: 1.265 eV. Energy above the relaxed shape: 1.270 eV